**Computed isomers (isolated molecules, 298.15 K)**

**C9H18N2O (±0.5 kcal/mol)**

isomer                         relative enthalpy (kcal/mol)
CC(C)N1C[C@@H](N(C)C)CC1=O     15.6
CC[C@@H]1CCC[C@@H](NC(C)=O)N1  0.0

**C15H13NO (±0.3 kcal/mol)**

isomer                       relative enthalpy (kcal/mol)
C=C(/C=C\Oc1ccccc1)c1ccncc1  0.6
C=C(/C=C/Oc1ccccc1)c1ccncc1  0.0

**C14H20N4O (±0.3 kcal/mol)**

isomer                                 relative enthalpy (kcal/mol)
O=C(N[C@@]12CCCC[C@@H]1CNCC2)c1ccncn1  2.1
O=C(N[C@@]12CCCC[C@H]1CNCC2)c1ccncn1   0.0

**C6H9NO2 (±0.19 kcal/mol)**

isomer                     relative enthalpy (kcal/mol)
C/C(=C/C1CC1)[N+](=O)[O-]  2.5
C/C(=C\C1CC1)[N+](=O)[O-]  0.0

**C14H19NO2 (±0.3 kcal/mol)**

isomer                                   relative enthalpy (kcal/mol)
CO[C@@]12CC[C@@H](Oc3ccccc3)CC[C@H]1N2   15.9
CO[C@@]12CC[C@H](Oc3ccccc3)CC[C@H]1N2    15.6
CO[C@@]12CC[C@H](Oc3ccccc3)CC[C@@H]1N2   0.5
CO[C@@]12CC[C@@H](Oc3ccccc3)CC[C@@H]1N2  0.0

**C8H12O3 (±0.5 kcal/mol)**

isomer                         relative enthalpy (kcal/mol)
C#C[C@@H](O)CC(=O)CCOC         50.4
C=CCOC(=O)[C@@H](O)C1CC1       24.4
CO[C@@H]1CCC(=O)[C@@H](C=O)C1  7.6
C=CCCC(=O)CC(=O)OC             4.7
CCC(=O)/C=C/CC(=O)OC           0.0

**C13H16O2 (±0.2 kcal/mol)**

isomer                            relative enthalpy (kcal/mol)
CC[C@@H]1C[C@H](Cc2ccccc2)OC1=O   0.2
CC[C@@H]1C[C@@H](Cc2ccccc2)OC1=O  0.0

**C14H13N3O2 (±0.8 kcal/mol)**

isomer                             relative enthalpy (kcal/mol)
CN(c1cnccc1C=O)[C@@H]1COc2cnccc21  64.1
CCOc1cc2ccc3cnncc3c2nc1OC          54.1
COC(=O)c1cc2cc(CCC#N)cc(N)c2cn1    22.9
CC(=O)Nc1cccc(C(=O)Cc2ncccn2)c1    21.0
CC(=O)Nc1cccc(C(=O)Nc2ccccc2)n1    0.0